Calculated bond dissociation enthalpy by substituent (gas phase, 298.15 K, ±2 kJ/mol)

| substituent | molecule | product | bond dissociation enthalpy (kJ/mol) |
| --- | --- | --- | --- |
| tert-butyl | CCc1cscc1C(C)(C)C | CCc1[c]scc1C(C)(C)C + [H] | 488 |
| methylthio | CCc1cscc1SC | CCc1[c]scc1SC + [H] | 489 |
| mercapto | CCc1cscc1S | CCc1[c]scc1S + [H] | 490 |
| dimethylamino | CCc1cscc1N(C)C | CCc1[c]scc1N(C)C + [H] | 490 |
| cyclopropyl | CCc1cscc1C1CC1 | CCc1[c]scc1C1CC1 + [H] | 490 |
| benzyl | CCc1cscc1Cc1ccccc1 | CCc1[c]scc1Cc1ccccc1 + [H] | 490 |
| amino | CCc1cscc1N | CCc1[c]scc1N + [H] | 491 |
| aminomethyl | CCc1cscc1CN | CCc1[c]scc1CN + [H] | 491 |
| ethyl | CCc1cscc1CC | CCc1[c]scc1CC + [H] | 491 |
| methyl | CCc1cscc1C | CCc1[c]scc1C + [H] | 491 |
| methoxy | CCc1cscc1OC | CCc1[c]scc1OC + [H] | 491 |
| phenyl | CCc1cscc1-c1ccccc1 | CCc1[c]scc1-c1ccccc1 + [H] | 491 |
| hydroxymethyl | CCc1cscc1CO | CCc1[c]scc1CO + [H] | 491 |
| bromo | CCc1cscc1Br | CCc1[c]scc1Br + [H] | 491 |
| isopropyl | CCc1cscc1C(C)C | CCc1[c]scc1C(C)C + [H] | 492 |
| formyl | CCc1cscc1C=O | CCc1[c]scc1C=O + [H] | 492 |
| acetamido | CCc1cscc1NC(C)=O | CCc1[c]scc1NC(C)=O + [H] | 492 |
| acetyl | CCc1cscc1C(C)=O | CCc1[c]scc1C(C)=O + [H] | 492 |
| chloro | CCc1cscc1Cl | CCc1[c]scc1Cl + [H] | 492 |
| hydroxy | CCc1cscc1O | CCc1[c]scc1O + [H] | 492 |
| methylsulfonyl | CCc1cscc1S(C)(=O)=O | CCc1[c]scc1S(C)(=O)=O + [H] | 492 |
| H | CCc1ccsc1 | CCc1[c]scc1 + [H] | 493 |
| fluoro | CCc1cscc1F | CCc1[c]scc1F + [H] | 493 |
| acetoxy | CCc1cscc1OC(C)=O | CCc1[c]scc1OC(C)=O + [H] | 493 |
| ethynyl | C#Cc1cscc1CC | C#Cc1cs[c]c1CC + [H] | 493 |
| methoxycarbonyl | CCc1cscc1C(=O)OC | CCc1[c]scc1C(=O)OC + [H] | 493 |
| nitro | CCc1cscc1[N+](=O)[O-] | CCc1[c]scc1[N+](=O)[O-] + [H] | 493 |
| carboxy | CCc1cscc1C(=O)O | CCc1[c]scc1C(=O)O + [H] | 493 |
| carbamoyl | CCc1cscc1C(N)=O | CCc1[c]scc1C(N)=O + [H] | 493 |
| trifluoromethyl | CCc1cscc1C(F)(F)F | CCc1[c]scc1C(F)(F)F + [H] | 494 |
| cyano | CCc1cscc1C#N | CCc1[c]scc1C#N + [H] | 495 |

| substituent | molecule | product | bond dissociation enthalpy (kJ/mol) |
| --- | --- | --- | --- |
| 2-furyl | COCCSCc1ccco1 | COCCS[CH]c1ccco1 + [H] | 348 |
| propynyl | CC#CCSCCOC | CC#C[CH]SCCOC + [H] | 351 |
| cyclobutyl | COCCSCC1CCC1 | COCCS[CH]C1CCC1 + [H] | 384 |
| methoxymethyl | COCCSCCOC | COC[CH]SCCOC + [H] | 388 |
| H | COCCSC | [CH2]SCCOC + [H] | 391 |
| acetoxy | COCCSCOC(C)=O | COCCS[CH]OC(C)=O + [H] | 395 |
| trifluoromethyl | COCCSCC(F)(F)F | COCCS[CH]C(F)(F)F + [H] | 398 |